# Vibrations, computed (gas phase, harmonic)

## C=CC/C=C\CO[C@H](C=C)c1ccc(C#N)cc1, C16H17NO

Vibrational wavenumbers, cm⁻¹: 9, 22, 36, 58, 73, 86, 95, 104, 106, 166, 184, 224, 244, 282, 290, 327, 359, 368, 406, 419, 449, 469, 510, 535, 552, 565, 593, 651, 654, 675, 727, 741, 778, 836, 858, 886, 907, 939, 941, 951, 954, 968, 979, 997, 1004, 1012, 1019, 1022, 1038, 1040, 1097, 1122, 1132, 1158, 1161, 1195, 1218, 1228, 1249, 1279, 1299, 1306, 1310, 1316, 1324, 1327, 1338, 1368, 1385, 1436, 1444, 1457, 1459, 1479, 1509, 1546, 1611, 1660, 1686, 1690, 1709, 2279, 2992, 3036, 3053, 3087, 3105, 3136, 3140, 3141, 3147, 3160, 3165, 3182, 3203, 3209, 3229, 3235, 3238
Zero-point energy: 755.7 kJ/mol
Entropy at 298.15 K (vibrations below 60 cm^-1 counted as 60): 576.1 J/(mol K)
Rotational constants (GHz): 0.862, 0.175, 0.164

## C#CNS(=O)(=O)c1c(C(F)(F)C(=O)OCN)nnn1C, C8H9F2N5O4S

Vibrational wavenumbers, cm⁻¹: 21, 41, 55, 68, 83, 100, 116, 131, 142, 150, 160, 188, 208, 226, 248, 278, 289, 306, 325, 339, 352, 380, 422, 437, 448, 450, 470, 509, 546, 549, 567, 600, 638, 676, 687, 693, 749, 755, 766, 809, 829, 842, 876, 946, 1005, 1054, 1100, 1106, 1152, 1160, 1162, 1193, 1208, 1232, 1260, 1287, 1302, 1354, 1394, 1398, 1412, 1446, 1451, 1474, 1486, 1496, 1510, 1518, 1574, 1676, 1766, 2210, 3085, 3119, 3177, 3191, 3192, 3444, 3467, 3555, 3652
Zero-point energy: 518.8 kJ/mol
Entropy at 298.15 K (vibrations below 60 cm^-1 counted as 60): 599.6 J/(mol K)
Rotational constants (GHz): 0.481, 0.278, 0.219

## NC[C@H]1CSCS1, C4H9NS2

Vibrational wavenumbers, cm⁻¹: 54, 140, 199, 241, 274, 298, 400, 439, 556, 665, 714, 755, 779, 864, 866, 912, 942, 970, 1068, 1104, 1126, 1163, 1186, 1207, 1248, 1290, 1317, 1377, 1424, 1465, 1480, 1515, 1646, 2992, 3058, 3066, 3071, 3078, 3130, 3141, 3503, 3595
Zero-point energy: 348.8 kJ/mol
Entropy at 298.15 K (vibrations below 60 cm^-1 counted as 60): 368.4 J/(mol K)
Rotational constants (GHz): 2.980, 1.400, 1.133

## N[C@H](CO)[C@@H]1CCCC[C@H]1C(=O)[C@H](C=O)C(=O)O, C12H19NO5

Vibrational wavenumbers, cm⁻¹: 23, 37, 60, 72, 78, 88, 111, 113, 136, 149, 181, 197, 217, 247, 253, 294, 310, 320, 343, 347, 423, 440, 461, 486, 498, 502, 547, 566, 633, 667, 671, 705, 784, 800, 835, 851, 876, 886, 900, 903, 932, 950, 982, 1006, 1034, 1046, 1056, 1063, 1069, 1097, 1100, 1122, 1125, 1157, 1174, 1196, 1206, 1216, 1240, 1269, 1279, 1297, 1300, 1314, 1323, 1340, 1348, 1370, 1380, 1384, 1387, 1392, 1396, 1413, 1418, 1426, 1452, 1490, 1492, 1497, 1508, 1518, 1663, 1751, 1780, 1829, 2993, 3012, 3020, 3023, 3024, 3026, 3029, 3038, 3045, 3074, 3082, 3085, 3088, 3094, 3114, 3512, 3602, 3742, 3765
Zero-point energy: 820.4 kJ/mol
Entropy at 298.15 K (vibrations below 60 cm^-1 counted as 60): 583.9 J/(mol K)
Rotational constants (GHz): 0.525, 0.304, 0.233

## CN(CC(=O)O)C(=O)CCN, C6H12N2O3

Vibrational wavenumbers, cm⁻¹: 31, 46, 69, 79, 114, 147, 172, 231, 296, 311, 330, 353, 407, 447, 495, 553, 580, 617, 651, 673, 778, 875, 880, 915, 939, 970, 1054, 1073, 1126, 1136, 1150, 1169, 1192, 1239, 1242, 1323, 1339, 1356, 1376, 1427, 1435, 1443, 1452, 1454, 1485, 1504, 1508, 1538, 1655, 1722, 1830, 3010, 3038, 3040, 3076, 3082, 3091, 3109, 3143, 3163, 3507, 3593, 3773
Zero-point energy: 507.3 kJ/mol
Entropy at 298.15 K (vibrations below 60 cm^-1 counted as 60): 461.2 J/(mol K)
Rotational constants (GHz): 1.918, 0.636, 0.566

## O=S(=O)(Nc1nnco1)c1cnc2ccncc2c1, C10H7N5O3S

Vibrational wavenumbers, cm⁻¹: 21, 34, 59, 82, 121, 142, 167, 186, 255, 263, 281, 316, 322, 354, 388, 423, 464, 478, 500, 520, 562, 592, 640, 644, 662, 671, 728, 790, 794, 806, 830, 853, 874, 894, 928, 962, 963, 978, 986, 992, 1003, 1047, 1048, 1109, 1113, 1159, 1203, 1234, 1240, 1257, 1295, 1303, 1345, 1386, 1406, 1436, 1452, 1458, 1497, 1524, 1567, 1609, 1623, 1654, 1660, 3158, 3183, 3192, 3214, 3219, 3305, 3625
Zero-point energy: 466.8 kJ/mol
Entropy at 298.15 K (vibrations below 60 cm^-1 counted as 60): 514.4 J/(mol K)
Rotational constants (GHz): 0.572, 0.250, 0.202